## Electron affinities of radicals (computed, isolated molecules, 298.15 K, from a machine-learned potential, ±0.5 kcal/mol)

| radical | anion | electron affinity (kcal/mol) |
| --- | --- | --- |
| [CH2]C(=O)C(C)(C)CC | [CH2-]C(=O)C(C)(C)CC | 44.2 |
| CCC(C)(C)[CH]C#N | CCC(C)(C)[CH-]C#N | 34.2 |